Computed positions (Å) and forces (eV/Å, ±0.009), distorted molecules. Atoms in the order of the SMILES, hydrogens last

## C=C[C@H]1CSCS1

Energy above the relaxed shape: 0.288 eV

Positions:
C1 -2.577 0.573 -0.668
C2 -1.520 0.398 0.123
C3 -0.188 -0.061 -0.259
C4 0.933 0.898 -0.035
S5 2.500 0.051 -0.292
C6 1.996 -1.374 0.685
S7 0.216 -1.669 0.438
H8 -2.523 0.362 -1.728
H9 -3.519 0.926 -0.275
H10 -1.591 0.596 1.187
H11 -0.226 -0.237 -1.444
H12 0.850 1.237 0.998
H13 0.901 1.762 -0.698
H14 2.556 -2.239 0.336
H15 2.194 -1.209 1.740

Forces:
C1 0.167 -0.072 -0.147
C2 -0.534 0.389 1.141
C3 -0.021 -1.018 -4.840
C4 0.366 0.487 0.866
S5 -0.080 -0.029 -0.044
C6 0.018 -0.007 0.059
S7 0.127 -0.314 0.461
H8 0.017 -0.009 0.009
H9 0.032 -0.005 0.026
H10 -0.314 0.114 0.101
H11 0.076 0.315 2.279
H12 0.283 0.242 0.099
H13 -0.120 -0.093 -0.014
H14 -0.031 -0.006 0.008
H15 0.015 0.005 -0.004

Bond to hydrogen, length, relaxed length, force on H away from its neighbour:
C1–H8 1.082 1.082 -0.006
C1–H9 1.080 1.080 -0.020
C2–H10 1.085 1.085 0.140
C3–H11 1.199 1.089 -2.302
C4–H12 1.090 1.090 0.147
C4–H13 1.090 1.090 -0.062
C6–H14 1.088 1.088 -0.014
C6–H15 1.086 1.086 0.000

## O=C/C(C[SiH3])=N/O

Energy above the relaxed shape: 3.838 eV

Positions:
O1 2.298 0.456 -1.524
C2 1.812 0.811 -0.478
C3 0.513 0.915 0.066
C4 -0.490 0.140 -0.748
Si5 -0.620 -1.769 -0.352
N6 0.210 1.294 1.256
O7 -1.048 1.071 1.808
H8 2.598 1.492 0.367
H9 -0.262 0.029 -1.609
H10 -1.578 0.617 -0.696
H11 0.504 -2.294 -0.374
H12 -1.888 -2.383 -1.226
H13 -1.231 -2.046 0.920
H14 -0.927 1.692 2.495

Forces:
O1 -1.554 -0.634 0.415
C2 5.947 4.549 2.917
C3 -5.310 -3.392 -0.890
C4 -5.542 0.920 10.598
Si5 -8.759 3.363 -0.496
N6 2.572 1.020 0.620
O7 0.648 -0.695 -2.646
H8 -1.643 -1.979 -1.959
H9 3.109 -0.438 -11.071
H10 2.284 -1.081 0.038
H11 6.586 -3.228 -0.626
H12 2.087 0.751 0.545
H13 -0.012 0.070 0.961
H14 -0.413 0.769 1.595

Bond to hydrogen, length, relaxed length, force on H away from its neighbour:
C2–H8 1.340 1.098 -3.205
C4–H9 0.898 1.090 11.464
C4–H10 1.189 1.089 -2.522
Si5–H11 1.241 1.473 7.343
Si5–H12 1.658 1.475 -2.162
Si5–H13 1.438 1.473 0.842
O7–H14 0.934 0.961 1.631